## House of single atoms of B and N, B9N7, computed

Start (Å):
B -2.89 0.06 -0.00
B -1.59 -0.09 -0.06
B -0.22 -0.01 0.05
N 1.15 -0.11 -0.02
N 2.63 0.06 -0.08
N 2.82 1.01 0.00
B 2.91 2.36 -0.07
B 2.88 3.73 -0.07
N 2.03 4.72 0.04
B 1.12 5.74 -0.05
B 0.16 6.68 -0.01
N -0.83 5.92 -0.01
N -1.86 4.99 0.02
B -2.74 3.99 0.01
N -2.91 2.71 0.02
B -2.99 1.42 -0.01

Relaxed: B9N7
Energy released: 12.0 eV, ±2%

Relaxed positions (Å):
B (-2.19, 0.86, -0.02); B (-0.94, 0.01, -0.04); B (0.51, -0.54, -0.06); N (1.75, -0.96, -0.07); N (2.99, -0.58, -0.07); N (3.07, 0.73, -0.06); B (3.06, 1.98, -0.04); B (2.67, 3.52, -0.02); N (2.19, 4.72, -0.01); B (1.14, 5.50, 0.01); B (-0.26, 6.18, 0.03); N (-1.50, 5.99, 0.03); N (-2.77, 5.78, 0.04); B (-3.25, 4.54, 0.03); N (-3.71, 3.30, 0.02); B (-3.10, 2.15, 0.00)

Heated to 2200 K, 1.5 ps at each temperature: B9N5 and N2 (nitrogen)

---

## Snake of single atoms of C and N, C7N4

Start (Å):
C (0.75, 1.12, -0.06); C (1.72, 1.74, -0.02); N (2.71, 0.94, -0.01); C (3.48, -0.16, 0.04); N (4.21, -1.16, -0.05); C (5.33, -1.68, 0.10); N (6.26, -0.79, -0.02); C (6.84, 0.45, 0.04); C (7.66, 1.35, -0.05); N (8.73, 1.69, 0.05); C (9.71, 0.48, 0.02)

Relaxed: C7N4
Energy released: 1094 kJ/mol, ±2%

Relaxed positions (Å):
C (-0.61, 1.49, 0.08); C (0.59, 1.08, 0.04); N (1.78, 0.64, -0.04); C (2.92, 0.33, 0.01); N (3.99, -0.33, -0.38); C (5.16, -0.29, -0.02); N (6.29, -0.50, 0.31); C (7.54, -0.09, 0.14); C (8.70, 0.21, 0.07); N (9.96, 0.56, -0.04); C (11.09, 0.88, -0.14)